Geometry (calculated, isolated molecules, Å, at the energy minimum):

CO[C@@H]1CCC[C@@H]2CO[C@H]3O[C@@H](S(C)(=O)=O)N[C@H]3[C@@H]21, C12H21NO5S

Rotational constants (GHz): 0.576, 0.303, 0.236

40
C12H21NO5S
C -0.282 0.155 1.992
H -0.518 2.168 -0.289
C 1.948 -1.718 1.591
H -1.305 -0.148 -4.395
O -0.836 1.463 1.965
C -2.227 1.463 1.696
H -1.028 -0.536 2.410
C 1.089 -2.139 -0.759
H -3.030 0.318 -4.296
H 1.646 0.900 2.573
H 0.190 -2.169 -1.380
C 0.919 0.162 2.920
H 2.433 -1.201 3.633
H 2.363 -2.727 1.650
C 0.938 0.661 -0.180
H -0.858 -0.470 0.024
H 1.695 1.089 0.476
N 0.228 1.758 -0.831
C 0.066 -0.342 0.586
O -2.163 -0.399 -1.726
O 0.682 0.246 -2.474
H 0.005 -2.433 1.039
C -2.006 0.630 -4.105
C 1.560 -1.222 2.981
H 0.592 0.485 3.908
H 1.575 -3.112 -0.781
C -0.120 1.337 -2.158
H 0.850 -1.925 3.427
H -2.549 2.501 1.685
H 2.734 -1.082 1.179
H -2.463 1.010 0.730
O 2.043 -1.243 -1.338
S -1.883 0.861 -2.359
H -1.794 1.570 -4.607
H 2.533 0.640 -1.657
C 0.741 -1.717 0.655
C 1.643 0.065 -1.404
H -0.004 2.150 -2.884
H -2.770 0.926 2.478
O -2.637 2.025 -1.976

CO[C@@H]1CCC[C@@H]2CO[C@H]3O[C@H](S(C)(=O)=O)N[C@H]3[C@H]21, C12H21NO5S

Rotational constants (GHz): 0.608, 0.240, 0.192

40
C12H21NO5S
O -0.108 0.211 -2.646
C 0.268 0.781 -0.284
H -0.319 -3.672 -1.493
C -0.178 -1.590 -0.942
C 1.272 -1.125 1.040
S -1.625 3.435 0.323
H 2.163 -2.884 1.922
N -0.945 0.850 0.546
C 1.872 -2.522 0.936
H -2.919 1.454 0.063
C -2.831 4.315 -0.618
H 2.781 -2.453 0.332
O -1.621 1.533 -1.508
C 0.418 -2.987 -1.066
H 1.730 -0.595 -0.966
H -2.695 5.365 -0.372
C -0.229 1.191 -1.684
H -1.771 -0.950 -2.287
H 1.347 -4.479 0.195
H -2.640 4.137 -1.673
C 2.440 -0.320 2.936
H 1.263 -2.953 -1.760
H 3.004 -1.228 3.159
H 1.024 1.486 0.052
H -0.769 1.183 1.486
H 0.388 -1.162 1.696
O 2.187 -0.173 1.557
C -1.875 1.686 -0.157
H -3.823 3.982 -0.327
C 0.887 -3.495 0.292
C -0.684 -1.046 -2.289
H 0.296 2.059 -2.072
H -0.400 -1.711 -3.102
O -1.959 3.525 1.720
H -1.023 -1.638 -0.250
C 0.839 -0.629 -0.330
H 1.506 -0.338 3.507
O -0.319 3.833 -0.126
H 3.027 0.541 3.244
H 0.020 -3.616 0.948

CO[C@@H]1CCC[C@H]2CO[C@@H]3O[C@@H](S(C)(=O)=O)N[C@@H]3[C@@H]21, C12H21NO5S

Rotational constants (GHz): 0.657, 0.240, 0.194

40
C12H21NO5S
C 1.502 0.719 4.970
H 0.330 0.131 -4.131
H -2.794 -2.087 0.292
H 1.217 -0.320 5.106
H -3.193 -1.130 -2.003
H -1.891 0.627 -3.142
C -1.494 -0.679 -0.751
C 0.097 0.621 2.509
H 2.463 0.923 5.438
C -1.988 -1.392 0.520
O 2.691 0.069 2.747
O 0.360 1.393 -1.720
C -0.042 -0.457 -3.291
O -0.975 -2.199 1.129
N 0.111 0.797 1.097
C 1.065 2.259 -2.583
H -0.622 1.267 3.018
H 0.288 -1.828 -1.020
C 0.028 -0.782 -0.824
S 1.730 1.016 3.244
H 1.720 -0.473 0.494
H 0.936 3.267 -2.197
H -1.743 0.379 -0.662
H -1.981 -0.795 -4.168
H 0.558 1.639 0.763
C -1.567 -0.412 -3.234
H 0.744 1.397 5.352
C 0.629 -0.448 0.530
C 0.596 0.017 -1.986
H 0.881 -2.214 1.827
C -2.104 -1.205 -2.045
H 0.289 -1.485 -3.462
C 0.127 -1.480 1.557
H 1.682 -0.143 -2.033
O -0.196 -0.718 2.736
H 2.132 2.015 -2.598
O 1.941 2.424 3.036
H -2.349 -0.669 1.252
H -1.859 -2.266 -2.160
H 0.681 2.223 -3.605

NN(C(F)(F)F)[C@@]12SCN[C@H](Br)[C@@H]1CO[C@@H]2C(=O)O, C8H11BrF3N3O3S

Rotational constants (GHz): 0.386, 0.235, 0.183

30
C8H11BrF3N3O3S
F -3.524 -0.316 1.355
H 0.282 0.575 1.929
C 0.813 -1.637 0.451
N -2.172 -1.699 -0.311
C 0.356 2.105 0.447
C -0.119 -0.441 0.088
H -0.668 2.409 0.654
N -1.487 -0.782 0.524
H 0.497 -1.992 1.436
H -1.784 -2.618 -0.140
O -0.058 -3.670 -0.497
O 2.119 -1.115 0.474
S 0.077 -0.160 -1.718
C -0.155 1.627 -1.824
O 1.897 -2.947 -1.258
F -2.739 1.082 -0.072
H 2.581 0.830 -0.004
C -2.404 0.219 0.919
C 0.823 -2.852 -0.484
H -1.206 1.867 -1.654
H 0.104 1.875 -2.852
C 0.606 0.669 0.895
C 2.083 0.281 0.791
H 2.599 0.443 1.734
H 2.471 -2.195 -1.033
N 0.752 2.320 -0.924
Br 1.416 3.298 1.571
F -1.907 0.971 1.907
H -1.991 -1.459 -1.282
H 0.740 3.313 -1.124

CC(=O)O[C@@H]1CC[C@@H]([S@@](C)=O)C1=O, C8H12O4S

Rotational constants (GHz): 1.749, 0.398, 0.382

25
C8H12O4S
C -0.680 3.794 -1.794
C -0.450 1.066 0.639
H 2.002 -1.224 0.806
H 0.665 -1.144 1.962
O 0.225 1.562 -1.852
C 1.008 0.724 0.911
H -0.343 3.865 -2.821
C -0.010 -1.263 -0.061
C -0.991 -0.101 -0.190
H 0.412 -1.452 -1.050
S -0.959 -2.740 0.425
H -1.758 3.928 -1.741
C 0.428 -3.883 0.407
C 1.012 -0.812 0.981
H 1.182 -3.546 1.114
H 0.831 -3.953 -0.602
H 1.371 1.179 1.830
O -1.311 -2.537 1.852
H -0.217 4.571 -1.189
H -1.021 1.075 1.569
C -0.324 2.448 -1.247
H 1.622 1.067 0.081
O -0.700 2.334 0.044
O -2.028 -0.111 -0.793
H 0.033 -4.847 0.718

CC(=O)O[C@@H]1CC[C@H]([S@@](C)=O)C1=O, C8H12O4S

Rotational constants (GHz): 1.376, 0.430, 0.400

25
C8H12O4S
H -0.662 0.431 -2.974
O -1.008 -0.517 1.460
C 0.318 -0.445 0.974
H 2.955 0.241 0.573
O -0.417 -1.075 -1.252
C 1.014 0.852 1.333
H -3.499 -1.250 1.289
C 0.351 -0.470 -0.551
C -2.926 -1.702 2.095
H 1.378 0.866 2.357
H -0.235 1.869 -3.957
C 2.145 0.915 0.295
H 0.898 0.495 -3.854
O -0.183 2.503 -1.126
H -3.036 -1.071 2.975
C 0.143 1.071 -3.322
H 2.172 -0.096 -1.690
H 0.887 -1.312 1.323
C -1.484 -1.765 1.698
H -3.287 -2.702 2.300
C 1.497 0.427 -1.011
S 0.906 1.896 -1.926
H 2.562 1.916 0.201
O -0.817 -2.760 1.609
H 0.325 1.682 1.178